Reaction enthalpies from bond strengths (computed, gas phase, 298.15 K, bond dissociation enthalpies in kcal/mol, from a machine-learned potential, ±0.5 kcal/mol)

OCC1CCCCO1 + N -> NO + CC1CCCCO1
Broken: O-C in OCC1CCCCO1 96.7, N-H in N 107.2
Formed: O-N in NO 63.6, C-H in CC1CCCCO1 102.8
ΔH = 203.9 - 166.4 = 37.5 kcal/mol